**Reaction energies (calculated, gas phase, 298.15 K, ±0.6 kcal/mol)**

reaction	ΔH (kcal/mol)
O=[N+]([O-])c1ccn(O)c1 + water (O) ⇌ On1cccc1 + nitric acid (O[N+](=O)[O-])	30.5
On1cccc1Cl + hydrogen chloride (Cl) ⇌ On1cccc1 + chlorine (ClCl)	25.8
FC(F)(F)CC=NCC1(Cl)CC1 + hydrogen chloride (Cl) ⇌ FC(F)(F)CC=NCC1CC1 + chlorine (ClCl)	29.9
CC(C)CN=CCC(F)(F)F ⇌ FC(F)(F)CC=NCC1CC1 + hydrogen ([H][H])	38.5